Bond dissociation enthalpy by substituent (computed, isolated molecules, 298.15 K, from a machine-learned potential, ±0.03 eV)

substituent: molecule, product, bond dissociation enthalpy (eV)
vinyl: C=CCOC(=O)NCc1ccccc1, [CH2]C=C + [O]C(=O)NCc1ccccc1, 3.219
cyano: N#CCOC(=O)NCc1ccccc1, [CH2]C#N + [O]C(=O)NCc1ccccc1, 3.350
formyl: O=CCOC(=O)NCc1ccccc1, [CH2]C=O + [O]C(=O)NCc1ccccc1, 3.515
acetyl: CC(=O)COC(=O)NCc1ccccc1, [CH2]C(C)=O + [O]C(=O)NCc1ccccc1, 3.584
fluoro: O=C(NCc1ccccc1)OCF, [O]C(=O)NCc1ccccc1 + [CH2]F, 4.118